Tautomers (computed, isolated molecules, 298.15 K, from a machine-learned potential, ±1.4 kJ/mol)

tautomer A: tautomer B, ΔH (A to B) (kJ/mol), ΔG (A to B) (kJ/mol), B at equilibrium (%)
- C=C(O)SC=CO: CC(=O)SCC=O, -101.5, -107.6, >99
- C=C(O)SCC=O: CC(=O)SCC=O, -78.5, -85.1, >99
- N#CC=C(O)c1ccccc1: N#CCC(=O)c1ccccc1, -12.5, -13.6, >99